**Computed conformers (gas phase, atoms numbered as in the SMILES, hydrogens last, from a machine-learned potential, ±0.4 kJ/mol)**

CC(C)[C@H](O)C(=O)OC[N+](=O)[O-]

{"conformer": "1", "shape": "C1-C2-C4-O5 -63°; C2-C4-O5-H21 -106°; C2-C4-C6-O7 110°; C4-C6-O8-C9 177°; C6-O8-C9-N10 -80°; hydrogen bond O5-H···O7 2.13 Å", "relative_energy_kj_per_mol": 0.00}
{"conformer": "2", "shape": "C1-C2-C4-O5 65°; C2-C4-O5-H21 -130°; C2-C4-C6-O7 124°; C4-C6-O8-C9 -175°; C6-O8-C9-N10 79°; hydrogen bond O5-H···O7 2.09 Å", "relative_energy_kj_per_mol": 1.85}
{"conformer": "3", "shape": "C1-C2-C4-O5 -53°; C2-C4-O5-H21 -90°; C2-C4-C6-O7 94°; C4-C6-O8-C9 -180°; C6-O8-C9-N10 -79°; hydrogen bond O5-H···O7 2.19 Å", "relative_energy_kj_per_mol": 6.04}
{"conformer": "4", "shape": "C1-C2-C4-O5 -161°; C2-C4-O5-H21 -127°; C2-C4-C6-O7 117°; C4-C6-O8-C9 -176°; C6-O8-C9-N10 79°; hydrogen bond O5-H···O7 2.07 Å", "relative_energy_kj_per_mol": 7.00}
{"conformer": "5", "shape": "C1-C2-C4-O5 -63°; C2-C4-O5-H21 -173°; C2-C4-C6-O7 -42°; C4-C6-O8-C9 172°; C6-O8-C9-N10 -78°", "relative_energy_kj_per_mol": 10.77}

N#CCC(=O)c1ccc(C#N)cc1

{"conformer": "1", "shape": "C2-C3-C4-O5 -120°; C3-C4-C6-C7 5°", "relative_energy_kj_per_mol": 0.00}
{"conformer": "2", "shape": "C2-C3-C4-O5 0°; C3-C4-C6-C7 180°", "relative_energy_kj_per_mol": 3.27}

CS(=O)(=O)[C@H](N)CCc1ccccc1

{"conformer": "1", "shape": "C1-S2-C5-N6 -66°; S2-C5-N6-H19 70°; S2-C5-C7-C8 -174°; C5-C7-C8-C9 59°; C7-C8-C9-C10 -107°", "relative_energy_kj_per_mol": 0.00}
{"conformer": "2", "shape": "C1-S2-C5-N6 -58°; S2-C5-N6-H19 169°; S2-C5-C7-C8 -75°; C5-C7-C8-C9 -56°; C7-C8-C9-C10 103°", "relative_energy_kj_per_mol": 1.58}
{"conformer": "3", "shape": "C1-S2-C5-N6 71°; S2-C5-N6-H19 -73°; S2-C5-C7-C8 -166°; C5-C7-C8-C9 61°; C7-C8-C9-C10 -102°", "relative_energy_kj_per_mol": 1.87}
{"conformer": "4", "shape": "C1-S2-C5-N6 -176°; S2-C5-N6-H19 -61°; S2-C5-C7-C8 -177°; C5-C7-C8-C9 178°; C7-C8-C9-C10 82°", "relative_energy_kj_per_mol": 2.35}
{"conformer": "5", "shape": "C1-S2-C5-N6 -61°; S2-C5-N6-H19 67°; S2-C5-C7-C8 -74°; C5-C7-C8-C9 -55°; C7-C8-C9-C10 -72°", "relative_energy_kj_per_mol": 3.46}

Nc1ccc([C@H](F)C[C@@H]2CO2)cc1

{"conformer": "1", "shape": "H14-N1-C2-C3 -157°; C4-C5-C6-F7 44°; C5-C6-C8-C9 -177°; C6-C8-C9-C10 142°", "relative_energy_kj_per_mol": 0.00}
{"conformer": "2", "shape": "H14-N1-C2-C3 -155°; C4-C5-C6-F7 25°; C5-C6-C8-C9 59°; C6-C8-C9-C10 -92°", "relative_energy_kj_per_mol": 2.77}
{"conformer": "3", "shape": "H14-N1-C2-C3 157°; C4-C5-C6-F7 -132°; C5-C6-C8-C9 -179°; C6-C8-C9-C10 -94°", "relative_energy_kj_per_mol": 3.63}
{"conformer": "4", "shape": "H14-N1-C2-C3 157°; C4-C5-C6-F7 -130°; C5-C6-C8-C9 -61°; C6-C8-C9-C10 -89°", "relative_energy_kj_per_mol": 3.87}
{"conformer": "5", "shape": "H14-N1-C2-C3 -27°; C4-C5-C6-F7 30°; C5-C6-C8-C9 53°; C6-C8-C9-C10 148°", "relative_energy_kj_per_mol": 8.55}